# Isomers of C11H11Cl (computed, isolated molecules, 298.15 K, from a machine-learned potential, ±0.02 eV)

isomer	enthalpy above the lowest of these (eV)
ClC1=C[C@H](Cc2ccccc2)C1	0.162
ClCC1=C[C@H](c2ccccc2)C1	0.197
ClC[C@H]1C=C(c2ccccc2)C1	0.000
Cc1ccc(C2=C[C@H]2CCl)cc1	0.886
Cc1ccc([C@H]2C=C2CCl)cc1	1.090
Cl[C@@H]1[C@H]2[C@H](Cc3ccccc3)[C@@H]12	1.003